**Calculated geometry (gas phase, Å, at the energy minimum)**

33
C10H18N2O3
H -0.66 -2.67 3.46
H -0.57 2.47 -2.07
H -2.08 0.53 -0.24
H 0.49 3.35 1.52
H 1.20 2.93 -0.04
C 0.66 -1.91 -0.68
O 1.18 -2.95 -0.34
H -1.45 0.19 -1.86
H 0.16 -2.37 -3.82
H 0.85 0.78 -1.05
H 1.52 0.86 2.50
H -2.28 2.56 -1.69
C 0.34 2.76 0.61
C 1.06 -0.78 1.43
O 0.27 -1.65 -1.95
C -1.29 0.78 -0.96
N 0.36 -0.87 0.15
H 1.57 -2.97 -2.89
C 0.06 0.48 -0.34
H -0.05 -3.61 -2.55
C 0.23 1.29 0.93
O 0.23 -1.13 2.52
C 0.51 -2.73 -2.85
H -0.66 1.13 1.55
H -1.78 3.10 0.65
H 0.80 -3.13 2.56
C -1.30 2.28 -1.28
C -0.10 -2.51 2.55
H 1.93 -1.43 1.42
C -0.97 3.17 -0.08
H -0.71 -2.79 1.69
N 1.39 0.62 1.53
H -0.92 4.21 -0.39
SMILES: COC(=O)N1[C@H](OC)N[C@H]2CCCC[C@@H]21

20
C6H13F
H -2.64 0.13 0.58
C -0.02 0.57 -0.17
H 2.05 0.13 0.20
H -1.20 -2.45 1.10
C 1.39 0.23 -0.66
C -1.89 0.15 1.37
H -1.79 1.16 1.75
H 0.23 -2.25 0.09
H 2.93 1.03 -1.95
F -2.38 -0.64 2.41
H 1.29 1.38 -2.48
C -0.57 -0.39 0.88
H 0.11 -0.40 1.73
H 0.00 1.58 0.24
H 1.98 2.25 -1.12
H 1.38 -0.74 -1.16
H -0.70 0.60 -1.03
C 1.93 1.28 -1.61
H -1.36 -1.81 -0.54
C -0.73 -1.81 0.35
SMILES: CCC[C@H](C)CF

33
C14H17NO
H -4.72 -0.95 2.65
H -1.31 -1.27 -0.50
H 6.01 -0.96 -3.93
O -4.12 0.95 4.51
C 2.32 -0.01 -1.63
C -2.17 1.21 3.26
H -0.41 1.40 2.08
H -6.03 0.45 3.88
H 0.64 -1.24 -1.93
C -5.36 0.29 4.72
H 2.77 0.75 -1.01
H -1.88 1.97 3.97
H 6.00 0.30 -5.91
H 0.79 0.74 0.45
C 1.09 -0.48 -1.31
H -5.21 -0.78 4.88
N 5.43 0.61 -5.14
C -0.89 -0.51 0.14
C 5.08 -0.51 -4.27
C -3.78 -0.43 2.54
H -5.78 0.74 5.62
C -3.39 0.55 3.44
H -3.25 -1.52 0.78
H 2.62 -1.25 -3.38
C -1.72 -0.12 1.27
C -2.94 -0.75 1.47
H 4.51 -1.30 -4.78
H 4.59 1.02 -5.53
C 4.30 -0.03 -3.10
C -1.35 0.88 2.20
C 0.33 -0.02 -0.17
C 3.08 -0.48 -2.77
H 4.76 0.75 -2.50
SMILES: COc1ccc(/C=C/C=C/C=C/CN)cc1

33
C14H17NO
C -1.58 -0.98 -0.75
H -1.27 1.04 -1.46
C 2.16 2.15 0.27
C -1.14 -2.09 -0.01
C 3.93 3.86 0.72
C 0.34 0.56 -0.22
C 4.79 3.06 1.64
H 4.27 4.87 0.54
H -5.35 -5.64 -1.03
H -5.71 -3.91 -0.89
C -4.98 -4.64 -1.24
H 4.41 2.04 1.74
H 2.27 4.15 -0.51
C 2.79 3.45 0.13
O -3.76 -4.52 -0.54
H 5.79 2.99 1.21
N 4.91 3.77 2.92
H 4.01 3.81 3.38
H -0.21 -2.05 0.53
H -4.48 -2.30 -1.94
H 0.53 2.57 -1.00
C -2.79 -1.09 -1.44
H -4.83 -4.53 -2.31
C -0.83 0.27 -0.84
H 5.54 3.28 3.54
C -3.55 -2.25 -1.40
C 1.00 1.83 -0.36
H 0.81 -0.17 0.42
H -1.56 -4.10 0.61
C -3.10 -3.34 -0.65
H -3.14 -0.25 -2.02
C -1.89 -3.25 0.04
H 2.62 1.41 0.91
SMILES: COc1ccc(/C=C/C=C/C=C\CN)cc1

33
C14H17NO
C -1.60 -1.24 -1.18
C 2.59 -1.56 1.34
H 0.79 1.30 1.12
H 6.38 0.56 4.27
H 2.58 -2.59 1.03
H -5.44 2.22 -4.35
C 0.47 -1.27 0.13
C 1.54 -0.72 0.96
H -2.38 1.37 -1.02
C -0.59 -0.59 -0.36
C -2.69 -0.65 -1.72
H -4.29 1.17 -4.79
C 2.63 1.08 2.16
H -4.26 2.40 -1.96
H 0.55 -2.32 -0.10
H 2.66 2.11 2.49
N -5.21 1.24 -4.37
H 4.44 -1.78 2.40
C -3.04 0.75 -1.60
H -6.15 0.85 -2.57
O 4.64 0.79 3.29
H -3.34 -1.29 -2.31
H -5.02 -0.37 -3.08
H -1.45 -2.30 -1.35
H 5.35 -0.88 4.30
C 5.71 -0.06 3.69
C 3.67 0.23 2.53
C 3.65 -1.10 2.13
C 1.58 0.61 1.39
H 6.24 -0.45 2.82
C -5.17 0.70 -3.01
C -4.13 1.34 -2.14
H -0.70 0.46 -0.16
SMILES: COc1ccc(/C=C/C=C\C=C/CN)cc1

18
C4H5BrN4O2S2
H -0.80 -0.34 -2.15
C 2.68 -1.57 1.03
C 2.37 -0.31 0.58
O -3.55 0.85 -0.66
N 1.73 -2.46 1.37
N -1.68 -0.40 -1.66
H -1.49 0.80 1.09
H 3.70 -1.91 1.12
C -1.27 1.50 0.28
C 1.01 0.00 0.52
S -2.23 1.04 -1.16
O -1.92 1.97 -2.19
N 0.47 -2.12 1.28
N 0.10 -0.92 0.87
H -1.60 2.50 0.55
Br 3.69 0.91 0.09
S 0.50 1.59 -0.01
H -1.71 -1.13 -0.96
SMILES: NS(=O)(=O)CSc1nnncc1Br